# Bonds broken and formed (calculated, gas phase, 298.15 K, bond dissociation enthalpies in kcal/mol, from a machine-learned potential, ±0.5 kcal/mol)

CC(=O)c1ccc(Cc2ccccc2)cn1 + OO (hydrogen peroxide) -> OCc1ccccc1 (benzyl alcohol) + CC(=O)c1ccc(O)cn1
Broken: C-C in CC(=O)c1ccc(Cc2ccccc2)cn1 92.0, O-O in OO (hydrogen peroxide) 50.1
Formed: C-O in OCc1ccccc1 (benzyl alcohol) 81.3, C-O in CC(=O)c1ccc(O)cn1 112.2
ΔH = 142.1 - 193.5 = -51.4 kcal/mol

CC(O)CO + O (water) -> OO (hydrogen peroxide) + CCCO (1-propanol)
Broken: O-C in CC(O)CO 97.4, O-H in O (water) 118.6
Formed: O-O in OO (hydrogen peroxide) 50.1, C-H in CCCO (1-propanol) 99.0
ΔH = 216.0 - 149.1 = 66.9 kcal/mol